Geometry (calculated, gas phase, Å, at the energy minimum)

**CN(C)[C@H]1CCCC[C@@H](NC(=O)c2cccs2)C1, C14H22N2OS**

40
CN(C)[C@H]1CCCC[C@@H](NC(=O)c2cccs2)C1
C -3.766 2.124 0.400
C -3.740 0.871 0.961
C 1.913 -2.274 -2.663
H -1.357 1.124 0.138
H 1.918 -3.148 -2.014
N 2.563 -1.164 -1.994
H 2.820 1.029 -0.212
H 0.648 0.796 -0.704
H -0.781 -1.730 0.142
H 1.614 0.349 -3.174
H -5.199 3.807 0.310
C 1.261 0.262 2.119
C 2.610 -0.005 -2.867
C 1.978 -0.894 -0.675
H 0.787 -1.813 1.850
H -0.541 -0.890 2.497
C 0.561 -0.295 -0.731
H 3.160 -0.268 -3.769
H 3.940 -0.317 -0.069
H 0.872 -2.066 -2.955
H 2.970 -1.015 2.033
H 3.369 0.686 2.107
C 2.916 -0.003 0.140
C -2.696 -0.180 0.953
H 2.467 -2.517 -3.569
H -6.822 2.335 1.758
C -4.977 2.812 0.662
H -2.963 2.539 -0.191
S -5.195 0.530 1.801
H 1.928 -1.872 -0.186
O -2.914 -1.290 1.418
H 0.916 1.220 1.717
C -0.374 -0.748 0.388
H 1.283 0.384 3.203
C 0.273 -0.852 1.773
C 2.685 -0.032 1.648
H 3.134 0.815 -2.382
N -1.508 0.166 0.401
H 0.082 -0.538 -1.681
C -5.839 2.061 1.415

Rotational constants (GHz): 0.778, 0.159, 0.151

**CN(C)[C@H]1CCCC[C@H](O[C@@H]2CC[C@H](F)C2)[C@H]2CCC[C@H]21, C18H32FNO**

53
CN(C)[C@H]1CCCC[C@H](O[C@@H]2CC[C@H](F)C2)[C@H]2CCC[C@H]21
H 0.496 -3.632 -0.309
O -0.620 -1.108 0.387
H 2.040 -0.771 1.110
C -0.752 -2.381 0.981
H 0.983 3.423 -0.154
H 1.989 1.596 -4.266
H 3.274 0.657 -0.624
H 0.008 -2.512 1.758
C 0.650 -0.351 -3.112
C -2.152 -2.669 1.574
H -0.394 -0.012 -3.196
C -0.078 1.631 -0.817
H 1.657 2.177 1.469
H -2.187 2.512 1.715
H -1.029 4.609 0.535
H 1.028 -0.185 -0.697
H -2.141 -2.682 2.663
C 0.433 0.056 2.290
H 3.315 1.655 1.570
C 2.339 1.379 1.166
H -1.962 0.968 -0.063
H 2.215 2.574 -2.817
H 1.009 -0.565 -4.119
H -2.868 -1.914 1.250
H -1.036 -3.092 -1.010
C -0.709 0.008 1.271
C -2.574 -4.027 1.015
C -0.554 -3.443 -0.097
C -1.137 3.607 0.120
H -2.034 3.598 -0.504
C 1.217 0.820 -1.066
H -0.446 2.675 1.922
H -1.523 -5.421 -0.272
H 2.504 -0.150 2.673
H 0.296 -0.803 2.953
C -1.235 2.520 1.183
C 1.573 1.832 -3.287
H 2.744 2.320 -0.724
H -0.692 1.447 -1.702
H 0.581 2.283 -3.448
C 1.879 0.059 1.803
N 1.527 0.622 -2.491
C -1.002 1.227 0.391
H -0.744 -5.101 1.283
H -3.101 -4.655 1.731
H 0.268 0.929 2.925
H -1.618 -0.111 1.879
C -1.303 -4.648 0.461
C 0.074 3.162 -0.697
H 0.658 -1.275 -2.535
C 2.461 1.333 -0.353
H 0.131 3.649 -1.670
F -3.458 -3.821 -0.049

Rotational constants (GHz): 0.450, 0.194, 0.178

**CN(C)[C@H]1CCCC[C@@H](O[C@H]2CC[C@H](F)C2)[C@H]2CCC[C@@H]21, C18H32FNO**

53
CN(C)[C@H]1CCCC[C@@H](O[C@H]2CC[C@H](F)C2)[C@H]2CCC[C@@H]21
H 2.248 -1.844 -1.621
H -3.717 -3.170 1.434
H 0.995 -0.173 -2.637
C -1.893 -1.607 0.443
C -2.758 0.757 -0.435
H -2.514 -1.070 -1.525
H -0.018 -3.340 1.034
H -0.772 1.415 0.161
C 0.172 -1.360 -1.084
C 3.687 1.475 -0.792
H -0.551 -1.824 -1.759
H 1.213 -3.246 -1.373
H -0.171 -0.341 0.776
H -4.454 -1.577 1.703
H -2.950 0.286 2.427
C -2.771 -0.771 -0.506
H -1.353 0.457 -2.635
C -3.638 -2.249 2.012
C 3.798 2.467 0.369
H 0.459 -2.130 2.214
C -0.395 -1.323 0.362
H 4.224 2.041 1.274
H 1.830 2.367 1.200
C 1.440 -2.243 -1.007
C 0.506 0.010 -1.670
H 2.433 4.024 1.011
H -3.145 1.096 0.525
C -2.185 -0.473 2.640
F 4.656 3.509 -0.011
H -2.009 -2.639 0.083
H -3.805 -1.099 -0.373
O 1.467 0.595 -0.798
H 2.330 -1.408 0.769
H -2.275 -0.740 3.694
C 2.268 1.628 -1.360
N -2.321 -1.677 1.844
C -0.668 0.954 -1.942
H -1.650 2.523 -0.846
C 1.824 3.004 -0.858
H -0.264 1.806 -2.492
H -3.793 -2.491 3.064
H 2.250 1.547 -2.450
C 0.431 -2.349 1.148
H -3.475 1.105 -1.184
H 0.746 3.135 -0.896
H -1.206 -0.023 2.495
C 2.402 3.037 0.555
H 4.444 1.730 -1.532
C 1.798 -2.314 0.476
H 2.293 3.779 -1.468
H 2.421 -3.172 0.724
C -1.427 1.462 -0.708
H 3.846 0.446 -0.475

Rotational constants (GHz): 0.519, 0.182, 0.170

**CN(C)[C@H]1CCCC[C@H](Oc2cccnc2)C1, C14H22N2O**

39
CN(C)[C@H]1CCCC[C@H](Oc2cccnc2)C1
H -1.694 1.912 1.520
H -2.108 3.740 -0.383
C 1.002 -3.813 0.744
H 2.453 -4.524 2.163
H 0.172 3.324 -0.064
C 0.076 -2.813 0.461
H 1.601 0.122 -2.681
C 1.723 -3.762 1.925
C -2.391 1.886 0.680
C -2.731 0.443 0.316
H -3.306 -0.019 1.120
C 2.490 0.249 -0.173
H -3.311 2.356 1.031
H 0.339 1.122 0.656
H 3.538 0.377 -0.443
H -0.488 -2.841 -0.459
C -1.845 2.689 -0.505
C -1.561 -0.481 0.023
C -0.529 0.056 -0.969
H 2.207 -0.787 -0.417
H 1.159 -4.623 0.047
H 2.395 0.379 0.904
N 1.568 -2.786 2.830
H -3.371 0.452 -0.570
C 0.293 1.241 -0.427
H 0.155 -0.757 -1.216
O -0.948 -0.752 1.292
C -0.085 -1.794 1.390
H 1.284 1.861 -2.829
N 1.695 1.247 -0.863
H 0.557 -1.046 3.291
H -1.978 -1.416 -0.364
C -0.331 2.605 -0.712
H 2.922 1.287 -2.538
C 0.685 -1.834 2.559
H -2.364 2.356 -1.408
H -0.103 2.905 -1.736
C 1.874 1.117 -2.297
H -1.044 0.320 -1.896

Rotational constants (GHz): 0.722, 0.345, 0.274

**CN(C)[C@H]1CCCC[C@@H](Oc2cccnc2)C1, C14H22N2O**

39
CN(C)[C@H]1CCCC[C@@H](Oc2cccnc2)C1
C -2.861 2.642 0.911
H 1.050 2.322 -1.645
H -0.926 0.065 1.958
H -0.286 -3.845 1.133
H -0.898 -0.507 -0.270
H 0.281 -2.845 -2.288
H 2.045 -1.838 -2.221
H 3.158 0.918 0.076
C -0.053 -2.786 1.025
C 1.140 -1.206 -0.375
H -2.889 3.435 0.178
C 0.367 1.181 0.010
H 3.148 -1.677 -0.882
H -0.085 0.006 -1.734
H 3.491 2.046 -1.215
C -1.746 0.765 1.894
C 0.056 -0.151 -0.662
C 1.439 2.007 -0.673
H -0.407 -4.073 -1.231
C 2.718 0.169 -1.911
C -3.876 2.454 1.831
H 2.045 0.477 -2.716
C -3.769 1.412 2.749
H 3.700 0.054 -2.373
C -0.213 -3.006 -1.333
H -0.999 -2.229 1.108
H 0.593 -2.494 1.852
H 1.558 -0.965 0.607
H -1.183 -2.489 -1.354
C 2.299 -1.199 -1.374
H -4.738 3.104 1.843
H -4.545 1.239 3.482
H 0.675 0.995 1.046
N 0.636 -2.577 -0.235
C 2.775 1.296 -0.878
O -0.792 2.025 0.024
N -2.729 0.583 2.784
C -1.764 1.782 0.938
H 1.584 2.911 -0.081

Rotational constants (GHz): 0.717, 0.298, 0.230